Distorted molecules: calculated forces (eV/Å, ±0.009) and positions (Å); atoms in the order of the SMILES, hydrogens last

C=C/C=C(/C=O)C(F)F

Energy above the relaxed shape: 4.370 eV

15
forces, positions
C 14.984 -1.271 -4.607 2.375 -1.037 -0.772
C -15.033 -1.194 5.493 1.249 -0.870 -0.489
C 2.556 2.612 -1.456 0.512 0.324 -0.155
C 0.565 2.707 -0.130 -0.747 0.573 0.214
C -14.077 -13.701 4.464 -1.098 2.157 0.335
O 0.636 1.391 -0.442 -2.204 2.411 0.752
C 4.203 -6.134 -1.136 -1.758 -0.417 0.526
F 0.493 1.392 -1.199 -1.423 -1.293 1.628
F 0.252 2.164 1.432 -1.904 -1.409 -0.544
H -1.152 1.083 0.572 2.943 -1.990 -0.990
H 0.234 -0.160 -0.030 2.985 -0.147 -0.958
H 0.039 0.053 -0.669 0.657 -1.747 -0.175
H -1.577 -1.159 0.517 1.218 1.237 -0.364
H 13.238 9.860 -3.692 -0.393 2.596 0.148
H -5.360 2.357 0.887 -2.645 -0.181 0.821

C=C(C)[C@@H]1O[C@@H]1C(F)F

Energy above the relaxed shape: 0.296 eV

17
forces, positions
C 0.593 0.428 2.102 -0.142 -1.724 0.863
C 0.157 0.920 -0.613 0.268 -0.991 -0.152
C -1.262 -2.202 0.169 -0.018 -1.286 -1.567
C 0.966 -1.003 -0.994 1.074 0.247 0.034
O 0.707 0.519 0.742 1.203 0.736 1.335
C -3.003 -1.420 1.038 0.546 1.551 0.379
C 1.029 -0.106 -0.598 -0.963 1.680 0.678
F 0.102 -0.169 0.618 -1.602 1.975 -0.505
F -0.009 -0.123 -0.157 -1.179 2.714 1.527
H -0.437 -0.470 -1.072 0.150 -1.397 1.896
H -0.213 -0.271 -0.154 -0.699 -2.630 0.755
H 0.431 0.539 0.057 -0.592 -2.239 -1.635
H 1.078 0.020 -0.546 0.848 -1.424 -2.158
H -0.525 1.115 -0.365 -0.637 -0.573 -2.043
H -0.719 0.039 0.598 2.011 0.250 -0.579
H 1.106 1.777 -0.524 0.997 2.421 0.063
H -0.002 0.408 -0.302 -1.365 0.758 1.121

C=C/C=C\C(=O)N(C)C

Energy above the relaxed shape: 1.513 eV

20
forces, positions
C -0.829 1.922 -1.343 -1.214 3.511 -1.282
C -1.278 -2.721 -0.639 -1.003 2.294 -0.819
C -0.117 -3.186 0.097 -0.062 2.036 0.241
C -3.914 0.280 -4.096 0.275 0.816 0.789
C -0.935 0.971 0.336 -0.419 -0.494 0.351
O 1.749 0.242 0.338 -1.626 -0.527 0.025
N 0.790 3.200 0.867 0.300 -1.661 0.433
C 6.556 -5.317 -0.867 -0.426 -2.793 0.106
C -0.107 0.556 2.908 1.767 -1.685 0.502
H -0.387 -0.143 -0.109 -0.601 4.336 -0.901
H 1.286 -0.602 1.224 -1.989 3.778 -2.077
H 0.854 1.446 0.738 -1.584 1.400 -1.231
H 1.124 1.786 0.897 0.442 2.865 0.584
H 2.647 -0.027 2.770 0.960 0.722 1.504
H -4.178 0.268 0.911 -1.382 -2.728 0.337
H -1.902 2.000 -1.684 0.154 -3.700 0.763
H -0.670 0.238 1.123 -0.223 -3.090 -0.975
H -0.614 -1.608 -0.142 2.167 -0.630 0.670
H -1.031 1.480 -1.891 2.175 -2.400 1.368
H 0.955 -0.787 -1.439 2.106 -1.997 -0.433

COC(=O)CBC(F)(F)F

Energy above the relaxed shape: 8.545 eV

16
forces, positions
C 0.391 11.452 0.016 -0.225 -0.604 3.054
O 2.864 0.420 -1.580 0.230 -0.236 1.783
C 28.208 14.003 -1.070 -0.473 -0.961 0.591
O -34.856 -15.875 9.859 -1.327 -1.305 0.919
C 1.107 2.590 -14.143 0.212 -0.635 -0.451
B -0.786 -0.627 8.945 -0.173 0.775 -1.438
C 2.173 0.165 -0.048 0.487 1.098 -2.697
F -0.838 1.994 -2.309 -0.481 1.605 -3.392
F -1.596 -1.501 -1.451 1.536 2.010 -2.397
F 1.501 -0.143 -0.914 0.901 0.030 -3.353
H -0.268 -8.418 1.363 -0.190 -1.528 3.155
H -2.916 -1.489 -1.609 0.658 -0.069 3.791
H 2.032 -1.527 0.870 -1.285 -0.069 3.126
H 2.707 -0.153 0.791 1.218 -0.681 -0.626
H 0.174 0.523 2.650 -0.092 -1.259 -1.497
H 0.103 -1.414 -1.370 -0.681 1.740 -0.773